Calculated enthalpies of homolysis (isolated molecules, 298.15 K, ±2 kJ/mol):

CCCC#CCC(C)(C)C

| bond | radicals formed | enthalpy of homolysis (kJ/mol) |
| --- | --- | --- |
| C-C | [C]#CCCC + [CH2]C(C)(C)C | 527.4 |
| C-C | [CH2]CC + [C]#CCC(C)(C)C | 521.8 |
| C-H | [CH2]C(C)(C)CC#CCCC + hydrogen atom, [H] | 430.7 |
| C-H | [CH2]CCC#CCC(C)(C)C + hydrogen atom, [H] | 424.9 |
| C-H | C[CH]CC#CCC(C)(C)C + hydrogen atom, [H] | 418.1 |
| C-C | methyl radical, [CH3] + [CH2]CC#CCC(C)(C)C | 380.0 |
| C-H | CCCC#C[CH]C(C)(C)C + hydrogen atom, [H] | 376.0 |
| C-C | CCCC#CC[C](C)C + methyl radical, [CH3] | 372.1 |
| C-H | CC[CH]C#CCC(C)(C)C + hydrogen atom, [H] | 370.3 |
| C-C | ethyl radical, [CH2]C + [CH2]C#CCC(C)(C)C | 326.0 |
| C-C | [CH2]C#CCCC + tert-butyl radical, C[C](C)C | 321.3 |

CNS(=O)(=O)c1c(C=NO)nnn1C(C)=O

| bond | radicals formed | enthalpy of homolysis (kJ/mol) |
| --- | --- | --- |
| C-C | CNS(=O)(=O)c1[c]nnn1C(C)=O + [CH]=NO | 496.4 |
| N-H | C[N]S(=O)(=O)c1c(C=NO)nnn1C(C)=O + hydrogen atom, [H] | 445.6 |
| C-H | CNS(=O)(=O)c1c([C]=NO)nnn1C(C)=O + hydrogen atom, [H] | 441.1 |
| C-H | [CH2]C(=O)n1nnc(C=NO)c1S(=O)(=O)NC + hydrogen atom, [H] | 407.7 |
| C-H | [CH2]NS(=O)(=O)c1c(C=NO)nnn1C(C)=O + hydrogen atom, [H] | 403.6 |
| C-C | CNS(=O)(=O)c1c(C=NO)nnn1[C]=O + methyl radical, [CH3] | 401.7 |
| C-N | methyl radical, [CH3] + CC(=O)n1nnc(C=NO)c1S([NH])(=O)=O | 390.2 |
| C-S | CN[S](=O)=O + CC(=O)n1[c]c(C=NO)nn1 | 362.0 |
| C-N | CNS(=O)(=O)C1=C(C=NO)N=N[N]1 + acetyl radical, C[C]=O | 360.0 |
| O-H | CNS(=O)(=O)c1c(C=N[O])nnn1C(C)=O + hydrogen atom, [H] | 347.0 |
| N-S | C[NH] + CC(=O)n1nnc(C=NO)c1[S](=O)=O | 333.1 |
| N-O | CNS(=O)(=O)c1c(C=[N])nnn1C(C)=O + hydroxyl radical, [OH] | 265.4 |

CC(C)(C)CNC(=O)C(N)Br

| bond | radicals formed | enthalpy of homolysis (kJ/mol) |
| --- | --- | --- |
| N-H | CC(C)(C)C[N]C(=O)C(N)Br + hydrogen atom, [H] | 446.5 |
| N-H | CC(C)(C)CNC(=O)C([NH])Br + hydrogen atom, [H] | 433.0 |
| C-H | [CH2]C(C)(C)CNC(=O)C(N)Br + hydrogen atom, [H] | 427.6 |
| C-N | CC(C)(C)C[NH] + NC(Br)[C]=O | 419.8 |
| C-N | [CH2]C(C)(C)C + [NH]C(=O)C(N)Br | 413.1 |
| C-H | CC(C)(C)[CH]NC(=O)C(N)Br + hydrogen atom, [H] | 395.4 |
| C-C | methyl radical, [CH3] + C[C](C)CNC(=O)C(N)Br | 366.5 |
| C-H | CC(C)(C)CNC(=O)[C](N)Br + hydrogen atom, [H] | 360.9 |
| C-N | CC(C)(C)CNC(=O)[CH]Br + amino radical, [NH2] | 356.3 |
| C-C | CC(C)(C)CN[C]=O + N[CH]Br | 355.1 |
| C-C | tert-butyl radical, C[C](C)C + [CH2]NC(=O)C(N)Br | 342.7 |
| C-Br | CC(C)(C)CNC(=O)[CH]N + bromine atom, [Br] | 249.0 |

CS(=O)(=O)CC=CC(=O)CCc1ccccc1

| bond | radicals formed | enthalpy of homolysis (kJ/mol) |
| --- | --- | --- |
| C-H | CS(=O)(=O)CC=CC(=O)CCc1[c]cccc1 + hydrogen atom, [H] | 473.5 |
| C-H | CS(=O)(=O)CC=CC(=O)CCc1cc[c]cc1 + hydrogen atom, [H] | 472.0 |
| C-H | CS(=O)(=O)CC=CC(=O)CCc1c[c]ccc1 + hydrogen atom, [H] | 470.9 |
| C-H | CS(=O)(=O)C[C]=CC(=O)CCc1ccccc1 + hydrogen atom, [H] | 458.4 |
| C-H | CS(=O)(=O)CC=[C]C(=O)CCc1ccccc1 + hydrogen atom, [H] | 452.8 |
| C-C | [CH2]S(C)(=O)=O + [CH]=CC(=O)CCc1ccccc1 | 445.0 |
| C-H | [CH2]S(=O)(=O)CC=CC(=O)CCc1ccccc1 + hydrogen atom, [H] | 437.9 |
| C-C | [CH2]CC(=O)C=CCS(C)(=O)=O + phenyl radical, [c]1ccccc1 | 437.6 |
| C-C | [CH]=CCS(C)(=O)=O + O=[C]CCc1ccccc1 | 410.7 |
| C-H | CS(=O)(=O)CC=CC(=O)[CH]Cc1ccccc1 + hydrogen atom, [H] | 386.3 |
| C-H | CS(=O)(=O)CC=CC(=O)C[CH]c1ccccc1 + hydrogen atom, [H] | 380.6 |
| C-C | CS(=O)(=O)CC=C[C]=O + [CH2]Cc1ccccc1 | 365.6 |
| C-H | CS(=O)(=O)[CH]C=CC(=O)CCc1ccccc1 + hydrogen atom, [H] | 361.0 |
| C-S | methyl radical, [CH3] + O=C(C=CC[S](=O)=O)CCc1ccccc1 | 308.2 |
| C-C | [CH2]C(=O)C=CCS(C)(=O)=O + benzyl radical, [CH2]c1ccccc1 | 308.0 |
| C-S | C[S](=O)=O + [CH2]C=CC(=O)CCc1ccccc1 | 237.0 |

O=C(O)CCc1cccc(Cc2ccccc2)c1

| bond | radicals formed | enthalpy of homolysis (kJ/mol) |
| --- | --- | --- |
| C-H | O=C(O)CCc1cccc(Cc2cc[c]cc2)c1 + hydrogen atom, [H] | 472.7 |
| C-H | O=C(O)CCc1cccc(Cc2[c]cccc2)c1 + hydrogen atom, [H] | 472.4 |
| C-H | O=C(O)CCc1cc[c]c(Cc2ccccc2)c1 + hydrogen atom, [H] | 472.3 |
| C-H | O=C(O)CCc1[c]ccc(Cc2ccccc2)c1 + hydrogen atom, [H] | 472.1 |
| C-H | O=C(O)CCc1cccc(Cc2c[c]ccc2)c1 + hydrogen atom, [H] | 471.3 |
| C-H | O=C(O)CCc1c[c]cc(Cc2ccccc2)c1 + hydrogen atom, [H] | 470.4 |
| C-H | O=C(O)CCc1[c]c(Cc2ccccc2)ccc1 + hydrogen atom, [H] | 469.8 |
| O-H | [O]C(=O)CCc1cccc(Cc2ccccc2)c1 + hydrogen atom, [H] | 465.6 |
| C-O | O=[C]CCc1cccc(Cc2ccccc2)c1 + hydroxyl radical, [OH] | 464.4 |
| C-C | [CH2]CC(=O)O + [c]1cccc(Cc2ccccc2)c1 | 438.8 |
| C-H | O=C(O)[CH]Cc1cccc(Cc2ccccc2)c1 + hydrogen atom, [H] | 401.1 |
| C-C | O=[C]O + [CH2]Cc1cccc(Cc2ccccc2)c1 | 399.9 |
| C-C | [CH2]c1cccc(CCC(=O)O)c1 + phenyl radical, [c]1ccccc1 | 387.3 |
| C-C | O=C(O)CCc1c[c]ccc1 + benzyl radical, [CH2]c1ccccc1 | 387.0 |
| C-H | O=C(O)C[CH]c1cccc(Cc2ccccc2)c1 + hydrogen atom, [H] | 377.6 |
| C-H | O=C(O)CCc1cccc([CH]c2ccccc2)c1 + hydrogen atom, [H] | 355.8 |
| C-C | [CH2]C(=O)O + [CH2]c1cccc(Cc2ccccc2)c1 | 318.4 |

CC(=O)CCc1cccc(N)c1

| bond | radicals formed | enthalpy of homolysis (kJ/mol) |
| --- | --- | --- |
| C-H | CC(=O)CCc1[c]ccc(N)c1 + hydrogen atom, [H] | 474.9 |
| C-H | CC(=O)CCc1cc[c]c(N)c1 + hydrogen atom, [H] | 474.6 |
| C-H | CC(=O)CCc1[c]c(N)ccc1 + hydrogen atom, [H] | 473.2 |
| C-H | CC(=O)CCc1c[c]cc(N)c1 + hydrogen atom, [H] | 469.9 |
| C-N | CC(=O)CCc1c[c]ccc1 + amino radical, [NH2] | 435.0 |
| C-C | [CH2]CC(C)=O + Nc1c[c]ccc1 | 430.9 |
| C-H | [CH2]C(=O)CCc1cccc(N)c1 + hydrogen atom, [H] | 403.0 |
| C-H | CC(=O)[CH]Cc1cccc(N)c1 + hydrogen atom, [H] | 385.1 |
| N-H | CC(=O)CCc1cccc([NH])c1 + hydrogen atom, [H] | 379.5 |
| C-H | CC(=O)C[CH]c1cccc(N)c1 + hydrogen atom, [H] | 368.1 |
| C-C | acetyl radical, C[C]=O + [CH2]Cc1cccc(N)c1 | 353.8 |
| C-C | methyl radical, [CH3] + Nc1cccc(CC[C]=O)c1 | 353.4 |
| C-C | [CH2]C(C)=O + [CH2]c1cccc(N)c1 | 303.7 |

O=C(CBr)Nc1cccc(O)c1

| bond | radicals formed | enthalpy of homolysis (kJ/mol) |
| --- | --- | --- |
| C-H | O=C(CBr)Nc1cc[c]c(O)c1 + hydrogen atom, [H] | 480.7 |
| C-H | O=C(CBr)Nc1[c]ccc(O)c1 + hydrogen atom, [H] | 478.9 |
| C-H | O=C(CBr)Nc1[c]c(O)ccc1 + hydrogen atom, [H] | 476.1 |
| C-N | [NH]C(=O)CBr + Oc1c[c]ccc1 | 473.5 |
| C-H | O=C(CBr)Nc1c[c]cc(O)c1 + hydrogen atom, [H] | 473.0 |
| C-O | O=C(CBr)Nc1c[c]ccc1 + hydroxyl radical, [OH] | 469.8 |
| N-H | O=C(CBr)[N]c1cccc(O)c1 + hydrogen atom, [H] | 409.0 |
| C-H | O=C([CH]Br)Nc1cccc(O)c1 + hydrogen atom, [H] | 393.0 |
| O-H | [O]c1cccc(NC(=O)CBr)c1 + hydrogen atom, [H] | 371.8 |
| C-C | O=[C]Nc1cccc(O)c1 + [CH2]Br | 361.6 |
| C-N | O=[C]CBr + [NH]c1cccc(O)c1 | 354.9 |
| C-Br | [CH2]C(=O)Nc1cccc(O)c1 + bromine atom, [Br] | 275.1 |